Geometry and vibrations of C[S@](=O)[C@](O)(C#N)Cc1ccccc1, C10H11NO2S, calculated (gas phase, Å, at the energy minimum):

25
C[S@](=O)[C@](O)(C#N)Cc1ccccc1 C10H11NO2S
C 1.0034 3.1855 -0.5050
S 1.4045 1.4461 -0.3501
O 2.5614 1.2039 -1.2630
C 0.0222 0.7794 -1.4487
O 0.3538 1.1735 -2.7386
C -1.2508 1.3839 -1.0585
N -2.2443 1.8600 -0.7061
C 0.0172 -0.7502 -1.3091
C -0.2728 -1.2608 0.0750
C 0.7738 -1.6398 0.9158
C 0.5182 -2.0944 2.2041
C -0.7906 -2.1723 2.6670
C -1.8407 -1.8019 1.8341
C -1.5832 -1.3516 0.5445
H 1.8618 3.7189 -0.1045
H 0.8572 3.4248 -1.5557
H 0.1138 3.4025 0.0825
H 1.3304 1.1191 -2.7687
H 1.0026 -1.0816 -1.6402
H -0.7129 -1.1187 -2.0300
H 1.7938 -1.5814 0.5566
H 1.3388 -2.3881 2.8431
H -0.9916 -2.5237 3.6688
H -2.8604 -1.8657 2.1857
H -2.4054 -1.0674 -0.0987

Vibrational wavenumbers, cm⁻¹: 30, 58, 66, 94, 133, 161, 190, 212, 244, 288, 315, 332, 345, 386, 412, 430, 479, 494, 565, 610, 623, 629, 655, 707, 714, 762, 821, 846, 863, 935, 951, 968, 986, 992, 1010, 1019, 1051, 1074, 1104, 1130, 1152, 1175, 1204, 1223, 1236, 1331, 1335, 1346, 1368, 1439, 1458, 1467, 1484, 1491, 1535, 1634, 1656, 2287, 3051, 3055, 3108, 3162, 3165, 3170, 3180, 3190, 3200, 3210, 3532
Zero-point energy: 506 kJ/mol
Entropy at 298.15 K (vibrations below 60 cm^-1 counted as 60): 486.4 J/(mol K)
Rotational constants (GHz): 1.054, 0.455, 0.396